# Conformers, computed (isolated molecules, atoms numbered as in the SMILES, hydrogens last, ±0.4 kJ/mol)

## C1CO[C@@H]2CC[C@@H](CN3CC3)CCC[C@@H]2C1

conformer,shape,energy above the lowest (kJ/mol)
1,C6-C7-C8-N9 -66°; C7-C8-N9-C10 -156°; C5 on C4 axial; C14 on C15 equatorial,0.0
2,C6-C7-C8-N9 -176°; C7-C8-N9-C10 87°; C5 on C4 axial; C14 on C15 equatorial,1.2
3,C6-C7-C8-N9 63°; C7-C8-N9-C10 -166°; C5 on C4 axial; C14 on C15 equatorial,3.7
4,C6-C7-C8-N9 -60°; C7-C8-N9-C10 -88°,11.6
5,C6-C7-C8-N9 -174°; C7-C8-N9-C10 153°,11.6

## C1CO[C@@H]2CC[C@@H](CN3CC3)CCC[C@H]2C1

conformer,shape,energy above the lowest (kJ/mol)
1,C6-C7-C8-N9 -173°; C7-C8-N9-C10 88°; C5 on C4 equatorial; C14 on C15 equatorial,0.0
2,C6-C7-C8-N9 -59°; C7-C8-N9-C10 -154°; C5 on C4 equatorial; C14 on C15 equatorial,1.9
3,C6-C7-C8-N9 -169°; C7-C8-N9-C10 -171°; C5 on C4 equatorial; C14 on C15 equatorial,3.2
4,C6-C7-C8-N9 -60°; C7-C8-N9-C10 100°; C5 on C4 equatorial; C14 on C15 equatorial,3.5
5,C6-C7-C8-N9 -174°; C7-C8-N9-C10 154°; C5 on C4 equatorial; C14 on C15 equatorial,4.2

## C1CO[C@@H]2CC[C@H]2C1

conformer,shape,energy above the lowest (kJ/mol)
1,C5 on C4 equatorial; C6 on C7 equatorial,0.0
2,differs in other angles,16.9

## C1CO[C@@H]2CC[C@@H]3CC[C@]32C1

conformer,shape,energy above the lowest (kJ/mol)
1,C5 on C4 axial; C9 on C10 axial; C7 on C10 equatorial,0.0
2,differs in other angles,5.7
3,differs in other angles,21.4

## C1CO[C@@H]2CC[C@H]3CC[C@@]32C1

conformer,shape,energy above the lowest (kJ/mol)
1,C5 on C4 equatorial; C9 on C10 axial; C7 on C10 equatorial,0.0
2,differs in other angles,7.1

## C1CO[C@@H]2CC[C@H]3CC[C@]32C1

conformer,shape,energy above the lowest (kJ/mol)
1,differs in other angles,0.0
2,C5 on C4 axial; C9 on C10 axial; C7 on C10 equatorial,6.2
3,differs in other angles,11.5
4,differs in other angles,13.9